# Computed acidities of COCC(N)CC#N (isolated molecules, 298.15 K, ±1.9 kJ/mol)

| ion formed | atom | deprotonation enthalpy (kJ/mol) |
| --- | --- | --- |
| COCC(N)[CH-]C#N | C | 1543.3 |
| COCC([NH-])CC#N | N | 1593.9 |